**Electron affinities of radicals (calculated, isolated molecules, 298.15 K, ±0.02 eV)**

{"radical": "O=S(=O)([CH]O)NCCl", "anion": "O=S(=O)([CH-]O)NCCl", "electron_affinity_ev": 1.820}
{"radical": "[O]CS(=O)(=O)NCCl", "anion": "O=S(=O)(C[O-])NCCl", "electron_affinity_ev": 3.522}
{"radical": "C1[N]C2CSOC2N1", "anion": "C1[N-]C2CSOC2N1", "electron_affinity_ev": 1.382}
{"radical": "CCCO[CH]C(=O)O", "anion": "CCCO[CH-]C(=O)O", "electron_affinity_ev": 1.421}
{"radical": "C[C](C)C(=O)CC1CC1", "anion": "C[C-](C)C(=O)CC1CC1", "electron_affinity_ev": 1.518}
{"radical": "CC(C)C(=O)[CH]C1CC1", "anion": "CC(C)C(=O)[CH-]C1CC1", "electron_affinity_ev": 1.673}
{"radical": "CCC1CCC([NH])CC1", "anion": "CCC1CCC([NH-])CC1", "electron_affinity_ev": 0.858}
{"radical": "[S]c1ccncc1Cl", "anion": "[S-]c1ccncc1Cl", "electron_affinity_ev": 3.100}
{"radical": "CCC(=N)[O]", "anion": "CCC(=N)[O-]", "electron_affinity_ev": 2.751}